Calculated positions (Å) and forces (meV/Å, ±9), one bond to hydrogen stretched or pressed. Atoms in the order of the SMILES, hydrogens last

| molecule | bond | relaxed length (Å) | length (Å) | force on H, away from its neighbour (meV/Å) | energy above the relaxed shape (meV) |
| --- | --- | --- | --- | --- | --- |
| O=[N+]([O-])c1ccc(CCC[SiH3])cc1 | Si11–H24 | 1.477 | 1.772 | -2850 | 519 |

O=[N+]([O-])c1ccc(CCC[SiH3])cc1

Positions:
O1 -4.921 0.975 0.055
N2 -3.987 1.632 0.493
O3 -4.095 2.543 1.301
C4 -2.640 1.300 0.016
C5 -1.563 2.031 0.488
C6 -0.292 1.707 0.030
C7 -0.097 0.672 -0.883
C8 1.281 0.297 -1.352
C9 1.797 -0.988 -0.694
C10 1.967 -0.870 0.820
Si11 2.635 -2.437 1.592
C12 -1.209 -0.041 -1.336
C13 -2.488 0.265 -0.894
H14 -1.728 2.830 1.194
H15 0.559 2.269 0.387
H16 1.974 1.113 -1.138
H17 1.268 0.162 -2.435
H18 1.107 -1.805 -0.924
H19 2.752 -1.250 -1.154
H20 1.009 -0.627 1.290
H21 2.643 -0.044 1.056
H22 3.944 -2.771 0.993
H23 2.805 -2.282 3.051
H24 1.523 -3.781 1.282
H25 -1.074 -0.844 -2.050
H26 -3.354 -0.276 -1.240

Forces:
O1 17 19 6
N2 -13 -6 14
O3 1 -12 -20
C4 -13 10 17
C5 13 24 23
C6 -46 17 23
C7 -8 -21 -22
C8 30 3 4
C9 -44 -17 -50
C10 -119 -83 -23
Si11 -1607 -1933 -438
C12 -17 -10 -10
C13 33 -21 -24
H14 4 -23 -20
H15 20 14 7
H16 -5 4 0
H17 -3 -4 8
H18 22 15 18
H19 12 -3 -2
H20 18 -3 -6
H21 44 -22 27
H22 -66 -63 -5
H23 -59 -61 -33
H24 1786 2165 493
H25 2 14 12
H26 -4 -1 3